Proton affinities of NC1CCCC1C(F)F, calculated (isolated molecules, 298.15 K, from a machine-learned potential, ±2 kJ/mol)

| ion formed | atom | proton affinity (kJ/mol) |
| --- | --- | --- |
| [NH3+]C1CCCC1C(F)F | N | 926.4 |